# Bond strengths, computed (isolated molecules, 298.15 K, from a machine-learned potential, ±0.4 kcal/mol)

## Cc1ccc(C)o1

| bond | radicals formed | bond dissociation enthalpy (kcal/mol) |
| --- | --- | --- |
| C-H | [CH2]c1ccc(C)o1 + [H] | 86.2 |
| C-C | [CH3] + Cc1cc[c]o1 | 112.7 |
| C-H | Cc1[c]cc(C)o1 + [H] | 119.6 |

## Cc1ccc(Cl)o1

| bond | radicals formed | bond dissociation enthalpy (kcal/mol) |
| --- | --- | --- |
| C-H | [CH2]c1ccc(Cl)o1 + [H] | 86.6 |
| C-Cl | Cc1cc[c]o1 + [Cl] | 101.2 |
| C-C | [CH3] + Clc1cc[c]o1 | 113.8 |
| C-H | Cc1[c]cc(Cl)o1 + [H] | 119.9 |
| C-H | Cc1c[c]c(Cl)o1 + [H] | 121.0 |